## Acidities (calculated, isolated molecules, 298.15 K, from a machine-learned potential, ±0.5 kcal/mol)

### ON=CCc1ccco1

ion formed: atom | deprotonation enthalpy (kcal/mol)
[O-]N=CCc1ccco1: O | 358.4

### ON=CCc1cccs1

[O-]N=CCc1cccs1: O | 357.1

### ON=CCc1ccncc1

[O-]N=CCc1ccncc1: O | 353.0

### C#CC(=O)CC(=C)C

C#CC(=O)[CH-]C(=C)C: C | 345.7
[C-]#CC(=O)CC(=C)C: C | 359.2

### C#CC(=O)CC1CC1

C#CC(=O)[CH-]C1CC1: C | 355.6
[C-]#CC(=O)CC1CC1: C | 360.4

### C#CC(=O)CF

C#CC(=O)[CH-]F: C | 353.3
[C-]#CC(=O)CF: C | 354.4

### C#CC(=O)C[N+](=O)[O-]

C#CC(=O)[CH-][N+](=O)[O-]: C | 326.7
[C-]#CC(=O)C[N+](=O)[O-]: C | 350.0

### C#CCC(=O)C(C)=O

C#C[CH-]C(=O)C(C)=O: C | 338.7
C#CCC(=O)C([CH2-])=O: C | 350.4
[C-]#CCC(=O)C(C)=O: C | 366.9

### C#CCC(=O)CC(=O)O

C#C[CH-]C(=O)CC(=O)O: C | 327.5
C#CCC(=O)[CH-]C(=O)O: C | 328.0
C#CCC(=O)CC(=O)[O-]: O | 332.9
[C-]#CCC(=O)CC(=O)O: C | 362.9

### C#CCC(=O)CC(C)=O

C#CCC(=O)[CH-]C(C)=O: C | 337.2
C#C[CH-]C(=O)CC(C)=O: C | 342.5
C#CCC(=O)CC([CH2-])=O: C | 355.0
[C-]#CCC(=O)CC(C)=O: C | 365.4

### C#CCC(=O)CC1CC1

C#C[CH-]C(=O)CC1CC1: C | 348.3
C#CCC(=O)[CH-]C1CC1: C | 359.3
[C-]#CCC(=O)CC1CC1: C | 370.2

### C#CCC(=O)CCN

C#C[CH-]C(=O)CCN: C | 346.6
C#CCC(=O)[CH-]CN: C | 359.3
[C-]#CCC(=O)CCN: C | 370.8
C#CCC(=O)CC[NH-]: N | 383.5